Bonds broken and formed, computed (gas phase, 298.15 K, bond dissociation enthalpies in kJ/mol, from a machine-learned potential, ±2 kJ/mol)

C[Si](C)(C)C(=O)CCC(=O)B(O)O + N -> NCCC(=O)B(O)O + C[Si](C)(C)C=O: ΔH 66.8 kJ/mol
  broken: C-C in C[Si](C)(C)C(=O)CCC(=O)B(O)O 312.7, N-H in N 448.6
  formed: C-N in NCCC(=O)B(O)O 366.4, C-H in C[Si](C)(C)C=O 328.1

NC(=O)c1cnc([N+](=O)[O-])nc1 + CCl -> C + NC(=O)c1cnc([N+](=O)[O-])nc1Cl: ΔH -12.9 kJ/mol
  broken: H-C in NC(=O)c1cnc([N+](=O)[O-])nc1 445.2, C-Cl in CCl 349.7
  formed: H-C in C 438.0, C-Cl in NC(=O)c1cnc([N+](=O)[O-])nc1Cl 369.8

CN(C)c1snc2ccccc12 + ClCl -> Cl + CN(C)c1snc2ccc(Cl)cc12: ΔH -122.6 kJ/mol
  broken: H-C in CN(C)c1snc2ccccc12 472.9, Cl-Cl in ClCl 242.0
  formed: H-Cl in Cl 431.1, C-Cl in CN(C)c1snc2ccc(Cl)cc12 406.4

CCC(N)C(=O)OCS(C)(=O)=O + Cl -> CS(=O)(=O)COC(=O)C(N)CCl + C: ΔH 21.5 kJ/mol
  broken: C-C in CCC(N)C(=O)OCS(C)(=O)=O 379.0, Cl-H in Cl 431.1
  formed: C-Cl in CS(=O)(=O)COC(=O)C(N)CCl 350.6, C-H in C 438.0